Calculated positions (Å) and forces (eV/Å, ±0.009), distorted molecules. Atoms in the order of the SMILES, hydrogens last

COc1ccc([C@H]2O[C@@H]2S(C)(=O)=O)cc1:

Energy above the relaxed shape: 1.872 eV

Positions:
C1 1.987 4.570 1.221
O2 1.967 3.832 0.050
C3 1.179 2.662 0.134
C4 0.571 2.292 1.278
C5 -0.266 1.045 1.174
C6 -0.343 0.366 0.042
C7 -1.089 -0.957 0.005
O8 -1.573 -1.351 -1.180
C9 -0.600 -2.120 -0.501
S10 -1.144 -3.662 0.083
C11 -1.534 -4.609 -1.410
O12 0.081 -4.429 0.579
O13 -2.250 -3.434 0.857
C14 0.362 0.739 -1.028
C15 1.104 1.921 -1.050
H16 2.489 4.024 2.056
H17 1.097 5.040 1.559
H18 2.635 5.435 1.001
H19 0.581 2.888 2.152
H20 -0.707 0.774 2.136
H21 -1.769 -1.047 0.835
H22 0.461 -2.110 -1.001
H23 -2.002 -5.523 -1.013
H24 -2.389 -4.066 -1.889
H25 -0.695 -4.709 -2.067
H26 0.296 0.229 -1.968
H27 1.565 2.330 -1.926

Forces:
C1 2.789 1.118 0.788
O2 -1.470 -1.606 -0.343
C3 1.790 2.011 -1.021
C4 -2.603 -3.423 -0.546
C5 1.882 4.299 3.865
C6 -1.291 -3.580 0.502
C7 -0.781 5.430 4.401
O8 -1.273 -1.153 -2.603
C9 4.709 -2.533 -3.396
S10 7.373 -4.797 -2.144
C11 -2.562 1.441 0.769
O12 -3.353 2.650 -0.786
O13 -3.881 0.510 2.689
C14 2.024 2.403 -3.266
C15 -0.709 -0.657 0.729
H16 -0.540 0.234 -0.487
H17 -1.401 -0.234 0.075
H18 -0.030 -0.408 0.046
H19 -0.016 0.121 0.702
H20 -0.243 -0.309 -0.604
H21 -0.373 -0.011 0.298
H22 -2.099 -0.316 1.006
H23 0.720 0.039 -0.205
H24 0.856 -0.322 0.077
H25 0.400 -0.245 -0.015
H26 -0.152 -0.517 -0.216
H27 0.236 -0.146 -0.312

Bond to hydrogen, length, relaxed length, force on H away from its neighbour:
C1–H16 1.117 1.091 -0.721
C1–H17 1.062 1.091 1.095
C1–H18 1.103 1.085 -0.347
C4–H19 1.058 1.078 0.648
C5–H20 1.092 1.082 -0.357
C7–H21 1.077 1.083 0.466
C9–H22 1.173 1.085 -2.330
C11–H23 1.101 1.087 -0.412
C11–H24 1.120 1.087 -0.842
C11–H25 1.070 1.086 0.346
C14–H26 1.071 1.081 0.445
C15–H27 1.071 1.080 0.301

COCCC(=O)NCCN:

Energy above the relaxed shape: 5.089 eV

Positions:
C1 1.025 2.943 1.047
O2 0.932 1.733 1.193
C3 -0.515 1.113 1.697
C4 -0.547 -0.196 1.827
C5 -0.462 -1.207 0.775
O6 -1.091 -2.215 0.586
N7 0.448 -0.870 -0.184
C8 0.844 -1.750 -1.301
C9 0.204 -1.237 -2.544
N10 -1.380 -1.034 -2.636
H11 0.488 3.204 0.289
H12 0.795 3.512 1.993
H13 2.141 3.046 0.910
H14 -0.699 1.682 2.617
H15 -1.196 1.493 0.856
H16 0.047 -0.764 2.630
H17 -1.536 -0.667 2.236
H18 1.086 -0.054 0.058
H19 1.894 -1.609 -1.417
H20 0.500 -2.701 -1.101
H21 0.429 -0.040 -2.836
H22 0.412 -1.813 -3.440
H23 -1.604 -0.542 -1.763
H24 -1.608 -2.121 -2.234

Forces:
C1 4.669 7.140 4.175
O2 -2.895 -13.824 2.865
C3 1.256 10.211 -2.864
C4 -1.814 -11.234 4.454
C5 2.264 0.743 -4.365
O6 -1.572 -1.233 1.385
N7 2.096 1.706 0.616
C8 -0.889 3.433 0.394
C9 -2.342 4.816 -2.891
N10 1.578 -5.212 2.772
H11 -3.078 3.133 -4.803
H12 -0.084 0.237 -0.716
H13 -0.928 1.074 -0.400
H14 0.016 -0.140 -0.298
H15 0.737 -0.411 1.233
H16 0.058 1.625 -0.608
H17 0.751 1.937 -0.206
H18 -1.190 -1.440 -0.622
H19 0.872 -0.603 -0.012
H20 -0.263 -2.214 0.552
H21 0.499 -3.220 1.019
H22 0.344 -0.135 0.100
H23 0.057 0.141 -0.260
H24 -0.143 3.467 -1.520

Bond to hydrogen, length, relaxed length, force on H away from its neighbour:
C1–H11 0.965 1.093 6.334
C1–H12 1.128 1.093 -0.464
C1–H13 1.129 1.086 -0.771
C3–H14 1.097 1.094 -0.325
C3–H15 1.147 1.097 -1.478
C4–H16 1.149 1.091 -1.198
C4–H17 1.169 1.088 -1.487
N7–H18 1.064 1.008 -1.960
C8–H19 1.066 1.091 0.781
C8–H20 1.031 1.090 2.237
C9–H21 1.252 1.092 -3.225
C9–H22 1.085 1.090 0.055
N10–H23 1.027 1.012 -0.166
N10–H24 1.181 1.013 -3.680